**Computed geometry (isolated molecules, Å, at the energy minimum)**

CC(=O)CC[C@H](Br)C(C)C, C8H15BrO:

Rotational constants (GHz): 1.277, 0.561, 0.465

25
C8H15BrO
C 2.703 -2.457 -1.570
C 2.059 -1.252 -0.937
O 2.476 -0.770 0.094
C 0.865 -0.673 -1.666
C 0.176 0.451 -0.914
C -0.529 0.006 0.356
Br -2.058 -1.145 -0.138
C -0.975 1.156 1.253
C -1.910 2.143 0.567
C -1.571 0.661 2.563
H 2.954 -2.248 -2.610
H 1.995 -3.287 -1.571
H 3.595 -2.736 -1.019
H 0.166 -1.483 -1.889
H 1.227 -0.318 -2.635
H 0.926 1.190 -0.618
H -0.536 0.946 -1.572
H 0.109 -0.663 0.927
H -0.038 1.674 1.486
H -2.165 2.949 1.253
H -2.835 1.650 0.268
H -1.460 2.590 -0.318
H -2.529 0.172 2.392
H -0.909 -0.053 3.055
H -1.734 1.497 3.242

C=Cc1cc(C(C)=O)n[nH]1, C7H8N2O:

Rotational constants (GHz): 4.328, 0.721, 0.620

18
C7H8N2O
C -0.414 3.639 0.342
C 0.489 2.656 0.396
C 0.221 1.245 0.186
C 1.075 0.163 0.218
C 0.260 -0.953 -0.060
C 0.678 -2.369 -0.146
C -0.382 -3.386 -0.464
O 1.841 -2.666 0.037
N -1.012 -0.595 -0.251
N -1.008 0.732 -0.098
H -0.126 4.665 0.511
H -1.459 3.457 0.127
H 1.523 2.891 0.614
H 2.132 0.163 0.412
H 0.071 -4.372 -0.495
H -1.168 -3.351 0.289
H -0.848 -3.150 -1.419
H -1.872 1.232 -0.198

S/C=C/C=C/C=C\c1ccc(Cl)cc1, C12H11ClS:

Rotational constants (GHz): 0.985, 0.157, 0.138

25
C12H11ClS
S -4.701 2.941 2.548
C -4.098 2.094 1.147
C -2.898 1.503 1.011
C -2.490 0.828 -0.197
C -1.291 0.227 -0.348
C -0.918 -0.476 -1.555
C 0.271 -1.055 -1.824
C 1.481 -1.022 -0.993
C 1.891 0.125 -0.305
C 3.041 0.122 0.474
C 3.798 -1.037 0.564
Cl 5.231 -1.048 1.536
C 3.433 -2.184 -0.129
C 2.284 -2.164 -0.907
H -3.610 2.782 3.306
H -4.812 2.077 0.333
H -2.191 1.524 1.833
H -3.197 0.812 -1.021
H -0.592 0.240 0.479
H -1.700 -0.581 -2.298
H 0.349 -1.632 -2.738
H 1.322 1.038 -0.403
H 3.357 1.012 0.998
H 4.043 -3.073 -0.059
H 1.997 -3.055 -1.451